Calculated bonds broken and formed (isolated molecules, 298.15 K, bond dissociation enthalpies in kJ/mol, ±2 kJ/mol)

O=C(NCF)NCCO + OO → OCO + O=C(NCO)NCF; broken C-C in O=C(NCF)NCCO 348.1, O-O in OO 209.5; formed C-O in OCO 412.8, C-O in O=C(NCO)NCF 396.4; ΔH 557.6 - 809.2 = -251.6 kJ/mol